Calculated positions (Å), relaxed molecules. Atoms in the order of the SMILES, hydrogens last

C=C(C)c1cc(N)n[nH]1:

Angles: C1–C2–C3 122°, C1–C2–C4 121°, C3–C2–C4 117°, C2–C4–C5 132°, C2–C4–N9 122°, C5–C4–N9 106°, C4–C5–C6 105°, C5–C6–N7 128°, C5–C6–N8 112°, N7–C6–N8 120°, C6–N8–N9 104°, C4–N9–N8 113°

atom  x (Å)   y (Å)   z (Å)
C1    -1.209  -2.139  -0.047
C2    -1.165  -0.862  0.349
C3    -2.291  -0.235  1.122
C4    -0.014  -0.013  0.043
C5    1.169   -0.251  -0.636
C6    1.863   0.973   -0.591
N7    3.141   1.241   -1.074
N8    1.179   1.909   0.056
N9    0.045   1.280   0.438
H10   -0.399  -2.588  -0.603
H11   -2.065  -2.758  0.180
H12   -3.086  -0.956  1.286
H13   -2.709  0.617   0.584
H14   -1.948  0.119   2.096
H15   1.492   -1.175  -1.081
H16   3.323   0.813   -1.967
H17   3.318   2.233   -1.112
H18   -0.642  1.794   0.954

CCC(C)(C)S(C)(=O)=O:

Angles: C1–C2–C3 114°, C2–C3–C4 113°, C2–C3–C5 112°, C2–C3–S6 109°, C4–C3–C5 111°, C4–C3–S6 109°, C5–C3–S6 104°, C3–S6–C7 106°, C3–S6–O8 108°, C3–S6–O9 108°, C7–S6–O8 107°, C7–S6–O9 107°, O8–S6–O9 120°

atom  x (Å)   y (Å)   z (Å)
C1    -2.428  -0.180  0.356
C2    -1.156  0.523   -0.107
C3    0.136   -0.164  0.353
C4    0.299   -1.561  -0.236
C5    0.245   -0.209  1.878
S6    1.546   0.855   -0.158
C7    1.506   0.918   -1.927
O8    2.749   0.161   0.208
O9    1.325   2.191   0.322
H10   -2.502  -0.201  1.442
H11   -3.299  0.350   -0.023
H12   -2.480  -1.204  -0.010
H13   -1.166  0.570   -1.198
H14   -1.149  1.550   0.258
H15   0.151   -1.567  -1.316
H16   -0.443  -2.225  0.205
H17   1.288   -1.959  -0.011
H18   1.218   -0.590  2.180
H19   -0.520  -0.879  2.268
H20   0.105   0.779   2.310
H21   1.596   -0.083  -2.336
H22   0.602   1.416   -2.265
H23   2.379   1.509   -2.193

CC(=O)CCC(=O)OCOC(F)(F)F:

Angles: C1–C2–O3 122°, C1–C2–C4 116°, O3–C2–C4 121°, C2–C4–C5 112°, C4–C5–C6 111°, C5–C6–O7 126°, C5–C6–O8 111°, O7–C6–O8 123°, C6–O8–C9 115°, O8–C9–O10 111°, C9–O10–C11 116°, O10–C11–F12 113°, O10–C11–F13 108°, O10–C11–F14 112°, F12–C11–F13 109°, F12–C11–F14 107°, F13–C11–F14 108°

atom  x (Å)   y (Å)   z (Å)
C1    3.385   1.415   -1.716
C2    2.195   0.503   -1.593
O3    1.292   0.507   -2.399
C4    2.177   -0.427  -0.396
C5    0.823   -1.076  -0.209
C6    -0.217  -0.053  0.144
O7    -0.002  1.062   0.532
O8    -1.469  -0.563  -0.010
C9    -2.516  0.302   0.354
O10   -2.726  0.285   1.755
C11   -3.546  -0.680  2.211
F12   -3.131  -1.906  1.890
F13   -3.599  -0.584  3.525
F14   -4.786  -0.556  1.728
H15   3.404   1.874   -2.698
H16   3.305   2.191   -0.954
H17   4.311   0.871   -1.531
H18   2.948   -1.184  -0.555
H19   2.468   0.138   0.490
H20   0.844   -1.808  0.600
H21   0.500   -1.594  -1.110
H22   -2.265  1.327   0.113
H23   -3.397  -0.047  -0.172